## Enthalpies of isomers (calculated, gas phase, 298.15 K)

### C5H5F3OS (±0.5 kcal/mol)

isomer: ΔH relative to the lowest isomer listed (kcal/mol)
CC(=O)C(=S)CC(F)(F)F: 0.0
CSC(=C=O)CC(F)(F)F: 6.4
FC(F)(F)O[C@@H]1C=C(S)C1: 20.0
FC(F)(F)OC1=C[C@@H](S)C1: 22.3
CSC#CCOC(F)(F)F: 33.5
CSCC#COC(F)(F)F: 46.0
C[S@@](=O)CC#CC(F)(F)F: 50.1
CS[C@@H]1C=C1OC(F)(F)F: 54.3

### C7H8N2O (±0.2 kcal/mol)

C/[N+]([O-])=C/c1ccncc1: 0.0
C/[N+]([O-])=C\c1ccncc1: 6.0

### C17H23N3O4 (±0.3 kcal/mol)

COC(=O)[C@@H]1CCCN1C(=O)Nc1coc2c1CC[C@H]1NCC[C@@H]21: 0.0
COC(=O)[C@@H]1CCCN1C(=O)Nc1coc2c1CC[C@@H]1NCC[C@H]21: 0.7
COC(=O)[C@@H]1CCCN1C(=O)Nc1coc2c1CC[C@H]1NCC[C@H]21: 4.7
COC(=O)[C@@H]1CCCN1C(=O)Nc1coc2c1CC[C@@H]1NCC[C@@H]21: 4.8

### C12H21N (±0.2 kcal/mol)

C1CC[C@@H]2[C@@H](C1)CN[C@@H]1CCC[C@H]21: 0.0
C1CC[C@@H]2[C@@H](C1)CN[C@@H]1CCC[C@@H]21: 0.5
C1CC[C@@H]2[C@@H](C1)CN[C@H]1CCC[C@@H]21: 3.6
C1CC[C@@H]2[C@@H](C1)CN[C@H]1CCC[C@H]21: 9.7

### C11H8ClF3O (±0.3 kcal/mol)

O=C[C@@H](/C=C/C(F)(F)F)c1ccc(Cl)cc1: 0.0
O=C[C@@H](/C=C\C(F)(F)F)c1ccc(Cl)cc1: 1.8

### C12H14ClN3O4 (±0.3 kcal/mol)

CC[C@@](N)(c1cc(/C=N/O)cc(C(=O)CCl)c1)[N+](=O)[O-]: 0.0
CC[C@@](N)(c1cc(/C=N\O)cc(C(=O)CCl)c1)[N+](=O)[O-]: 1.9

### C6H10O5 (±0.5 kcal/mol)

COC(=O)[C@@H](CCO)C(=O)O: 0.0
CC(=O)O[C@@H](O)CC(=O)CO: 5.9
CCOC(=O)[C@@H](O)C(=O)OC: 10.4
CC(=O)OC[C@@H](O)[C@@H](O)C=O: 15.7
CO[C@@H](O)C(=O)OCC(C)=O: 23.3
CO[C@@](O)(CC(=O)O)[C@H]1CO1: 34.0

### C8H13NO3 (±0.2 kcal/mol)

O=C(CC1CCC1)O/N=C/CO: 0.0
O=C(CC1CCC1)O/N=C\CO: 1.4